Conformers (calculated, gas phase, atoms numbered as in the SMILES, hydrogens last, machine-learned potential, ±0.1 kcal/mol)

C[S@](=O)[C@H]1C=COC1

conformer: shape, ΔE (kcal/mol)
1: C1-S2-C4-C5 -57°, 0.00
2: C1-S2-C4-C5 172°, 1.68
3: C1-S2-C4-C5 60°, 2.05

CS(=O)(=O)c1nnccc1N[C@H]1CCCCSC1

1: C1-S2-C5-N6 -30°; C9-C10-N11-C12 0°; C10-N11-C12-C13 156°; hydrogen bond N11-H···O3 1.97 Å, 0.00
2: C1-S2-C5-N6 36°; C9-C10-N11-C12 -9°; C10-N11-C12-C13 161°; hydrogen bond N11-H···O3 1.93 Å, 0.57
3: C1-S2-C5-N6 33°; C9-C10-N11-C12 -4°; C10-N11-C12-C13 163°; hydrogen bond N11-H···O4 1.97 Å, 2.22
4: C1-S2-C5-N6 -32°; C9-C10-N11-C12 4°; C10-N11-C12-C13 158°; hydrogen bond N11-H···O3 1.97 Å, 2.39
5: C1-S2-C5-N6 -29°; C9-C10-N11-C12 2°; C10-N11-C12-C13 -64°; hydrogen bond N11-H···O3 1.96 Å, 3.18

C/C(=C\c1ccc(C)cc1)C(F)F

1: C2-C3-C4-C5 37°; C1-C2-C11-F12 -58°, 0.00
2: C2-C3-C4-C5 -144°; C1-C2-C11-F12 -177°, 1.11